**Computed reaction enthalpies from bond strengths (isolated molecules, 298.15 K, bond dissociation enthalpies in kcal/mol, ±0.4 kcal/mol)**

CN=CC=O + ammonia, N -> CN=CC(N)=O + hydrogen, [H][H]: ΔH -8.1 kcal/mol
  broken: C-H in CN=CC=O 92.9, N-H in ammonia, N 107.2
  formed: C-N in CN=CC(N)=O 104.1, H-H in hydrogen, [H][H] 104.1

CN=CCN + ammonia, N -> methylamine, CN + N=CCN: ΔH 7.3 kcal/mol
  broken: C-N in CN=CCN 74.7, N-H in ammonia, N 107.2
  formed: C-N in methylamine, CN 84.2, N-H in N=CCN 90.4

CN=CCOC + ammonia, N -> CN=CN + dimethyl ether, COC: ΔH -0.7 kcal/mol
  broken: C-C in CN=CCOC 85.1, N-H in ammonia, N 107.2
  formed: C-N in CN=CN 96.9, C-H in dimethyl ether, COC 96.1

CN=CCl + hydrogen, [H][H] -> methane, C + N=CCl: ΔH -16.5 kcal/mol
  broken: C-N in CN=CCl 80.0, H-H in hydrogen, [H][H] 104.1
  formed: C-H in methane, C 104.7, N-H in N=CCl 95.9

CN=COC(C)=O + water, O -> methanol, CO + CN=COC=O: ΔH 22.9 kcal/mol
  broken: C-C in CN=COC(C)=O 94.5, O-H in water, O 118.6
  formed: C-O in methanol, CO 91.8, C-H in CN=COC=O 98.4